# Calculated acidities (gas phase, 298.15 K, machine-learned potential, ±0.5 kcal/mol)

## CN1CCCC1C(=O)O

| ion formed | atom | deprotonation enthalpy (kcal/mol) |
| --- | --- | --- |
| CN1CCCC1C(=O)[O-] | O | 344.9 |
| CN1CCC[C-]1C(=O)O | C | 372.4 |

## NCC1CNC1=O

| ion formed | atom | deprotonation enthalpy (kcal/mol) |
| --- | --- | --- |
| NCC1C[N-]C1=O | N | 356.2 |
| NC[C-]1CNC1=O | C | 373.3 |
| [NH-]CC1CNC1=O | N | 388.2 |

## O=C(O)CF

| ion formed | atom | deprotonation enthalpy (kcal/mol) |
| --- | --- | --- |
| O=C([O-])CF | O | 337.5 |
| O=C(O)[CH-]F | C | 367.7 |

## C#Cc1cc(OC)no1

| ion formed | atom | deprotonation enthalpy (kcal/mol) |
| --- | --- | --- |
| [C-]#Cc1cc(OC)no1 | C | 360.1 |